# Computed reaction thermochemistry (gas phase, 298.15 K, ±0.9 kcal/mol)

reaction,type,ΔH (kcal/mol),Gibbs energy of reaction (kcal/mol),log10 K
O=[N+]([O-])c1ccc(COC(=S)C[SiH3])cc1 + ClCl = O=[N+]([O-])c1ccc(COC(=S)C[SiH3])cc1Cl + Cl,chlorination of the aromatic ring,-22.2,-21.4,15.7
O=[N+]([O-])c1ccc(COC(=S)C[SiH3])cc1 + ClCl = O=[N+]([O-])c1ccc(COC(=S)C[SiH3])c(Cl)c1 + Cl,chlorination of the aromatic ring,-27.9,-26.9,19.7
O=[N+]([O-])c1ccc(COC(=S)C[SiH3])cc1 + ClCl = O=[N+]([O-])c1ccc(COC(=S)C([SiH3])Cl)cc1 + Cl,chlorination of a saturated carbon,-23.6,-22.7,16.6
O=[N+]([O-])c1ccc(COC(=S)C[SiH3])cc1 + C = CC[SiH3] + O=[N+]([O-])c1ccc(COC=S)cc1,exchange of groups with methane,12.0,9.1,-6.7
O=[N+]([O-])c1ccc(COC(=S)C[SiH3])cc1 + 3 [H][H] = Nc1ccc(COC(=S)C[SiH3])cc1 + 2 O,reduction of the nitro group with hydrogen,-110.0,-107.0,78.4
O=[N+]([O-])c1ccc(COC(=S)C[SiH3])cc1 + O[N+](=O)[O-] = O=[N+]([O-])c1ccc(COC(=S)C[SiH3])c([N+](=O)[O-])c1 + O,nitration of the aromatic ring with nitric acid,-25.6,-23.5,17.2
O=[N+]([O-])c1ccc(COC(=S)C[SiH3])cc1 + ClCl = O=[N+]([O-])c1ccc(C(Cl)OC(=S)C[SiH3])cc1 + Cl,chlorination of a saturated carbon,-28.1,-27.6,20.3
O=[N+]([O-])c1ccc(COC(=S)C[SiH3])cc1 + C = COC(=S)C[SiH3] + Cc1ccc([N+](=O)[O-])cc1,exchange of groups with methane,3.2,-0.6,0.5